Bond lengths and angles of C=NCC, calculated (gas phase, atoms numbered as in the SMILES, hydrogens last)

bond,length (Å)
C1=N2,1.267
N2-C3,1.453
C3-C4,1.519

angle,value (degrees)
C1-N2-C3,117.0
N2-C3-C4,109.9